Enthalpies of homolysis (computed, isolated molecules, 298.15 K, ±0.5 kcal/mol):

CC(=N)OCCC(=O)O:

bond	radicals formed	enthalpy of homolysis (kcal/mol)
C-C	[CH3] + N=[C]OCCC(=O)O	96.0
C-O	C[C]=N + [O]CCC(=O)O	98.7
C-O	CC(=N)[O] + [CH2]CC(=O)O	80.3
C-C	[CH2]OC(C)=N + [CH2]C(=O)O	85.9
C-C	[CH2]COC(C)=N + O=[C]O	93.6
C-O	CC(=N)OCC[C]=O + [OH]	110.0
C-H	[CH2]C(=N)OCCC(=O)O + [H]	96.9
N-H	CC(=[N])OCCC(=O)O + [H]	98.7
C-H	CC(=N)O[CH]CC(=O)O + [H]	98.6
C-H	CC(=N)OC[CH]C(=O)O + [H]	96.1
O-H	CC(=N)OCCC([O])=O + [H]	109.9

COC(N)C(=O)OCSC:

bond	radicals formed	enthalpy of homolysis (kcal/mol)
C-O	[CH3] + CSCOC(=O)C(N)[O]	85.4
C-O	C[O] + CSCOC(=O)[CH]N	69.1
C-N	CO[CH]C(=O)OCSC + [NH2]	78.8
C-C	CO[CH]N + CSCO[C]=O	85.5
C-O	COC(N)[C]=O + CSC[O]	95.8
C-O	COC(N)C([O])=O + [CH2]SC	81.4
C-S	[CH2]OC(=O)C(N)OC + C[S]	72.0
C-S	COC(N)C(=O)OC[S] + [CH3]	73.0
C-H	[CH2]OC(N)C(=O)OCSC + [H]	96.5
C-H	CO[C](N)C(=O)OCSC + [H]	81.8
N-H	COC([NH])C(=O)OCSC + [H]	103.5
C-H	COC(N)C(=O)O[CH]SC + [H]	94.2
C-H	[CH2]SCOC(=O)C(N)OC + [H]	95.4

O=[N+]([O-])C=NCCc1ccccc1:

bond	radicals formed	enthalpy of homolysis (kcal/mol)
C-N	[N]=C[N+](=O)[O-] + [CH2]Cc1ccccc1	84.2
C-C	[CH2]N=C[N+](=O)[O-] + [CH2]c1ccccc1	66.1
C-C	[CH2]CN=C[N+](=O)[O-] + [c]1ccccc1	105.0
C-H	O=[N+]([O-])[C]=NCCc1ccccc1 + [H]	101.7
C-H	O=[N+]([O-])C=N[CH]Cc1ccccc1 + [H]	84.8
C-H	O=[N+]([O-])C=NC[CH]c1ccccc1 + [H]	91.0
C-H	O=[N+]([O-])C=NCCc1[c]cccc1 + [H]	112.5
C-H	O=[N+]([O-])C=NCCc1c[c]ccc1 + [H]	112.7
C-H	O=[N+]([O-])C=NCCc1cc[c]cc1 + [H]	113.1
C-N	O=[N+][O-] + [CH]=NCCc1ccccc1	57.7